Acidities of CC(=O)C1CCCC(F)C1, computed (isolated molecules, 298.15 K, machine-learned potential, ±2 kJ/mol)

ion formed: atom; deprotonation enthalpy (kJ/mol)
- [CH2-]C(=O)C1CCCC(F)C1: C; 1516
- CC(=O)[C-]1CCCC(F)C1: C; 1518